Calculated conformers (gas phase, atoms numbered as in the SMILES, hydrogens last, ±0.1 kcal/mol)

NN1CC[C@H](C2CC2)C1:

| conformer | shape | relative energy (kcal/mol) |
| --- | --- | --- |
| 1 | H10-N1-N2-C3 -163°; C4-C5-C6-C7 157° | 0.00 |
| 2 | H10-N1-N2-C3 -38°; C4-C5-C6-C7 -85° | 0.68 |
| 3 | H10-N1-N2-C3 162°; C4-C5-C6-C7 -158° | 0.77 |
| 4 | H10-N1-N2-C3 38°; C4-C5-C6-C7 37° | 0.83 |
| 5 | H10-N1-N2-C3 -81°; C4-C5-C6-C7 -74° | 1.14 |

CC#CC[C@H](C)N=O:

| conformer | shape | relative energy (kcal/mol) |
| --- | --- | --- |
| 1 | C3-C4-C5-C6 -64°; C4-C5-N7-O8 -127° | 0.00 |
| 2 | C3-C4-C5-C6 -178°; C4-C5-N7-O8 -127° | 0.22 |
| 3 | C3-C4-C5-C6 53°; C4-C5-N7-O8 -121° | 1.19 |
| 4 | C3-C4-C5-C6 -170°; C4-C5-N7-O8 125° | 1.59 |

C=C(COC)CO/C=C/C1CC1:

| conformer | shape | relative energy (kcal/mol) |
| --- | --- | --- |
| 1 | C1-C2-C3-O4 127°; C2-C3-O4-C5 -69°; C1-C2-C6-O7 6°; C2-C6-O7-C8 81°; C6-O7-C8-C9 -7° | 0.00 |
| 2 | C1-C2-C3-O4 110°; C2-C3-O4-C5 -77°; C1-C2-C6-O7 -15°; C2-C6-O7-C8 -79°; C6-O7-C8-C9 1° | 0.03 |
| 3 | C1-C2-C3-O4 2°; C2-C3-O4-C5 -177°; C1-C2-C6-O7 124°; C2-C6-O7-C8 180°; C6-O7-C8-C9 0° | 0.06 |
| 4 | C1-C2-C3-O4 -5°; C2-C3-O4-C5 177°; C1-C2-C6-O7 -129°; C2-C6-O7-C8 -178°; C6-O7-C8-C9 0° | 0.07 |
| 5 | C1-C2-C3-O4 -115°; C2-C3-O4-C5 -176°; C1-C2-C6-O7 -113°; C2-C6-O7-C8 -103°; C6-O7-C8-C9 10° | 0.36 |

C=C(COC)CO/C=C\C1CC1:

| conformer | shape | relative energy (kcal/mol) |
| --- | --- | --- |
| 1 | C1-C2-C3-O4 -124°; C2-C3-O4-C5 69°; C1-C2-C6-O7 4°; C2-C6-O7-C8 80°; C6-O7-C8-C9 -166° | 0.00 |
| 2 | C1-C2-C3-O4 -15°; C2-C3-O4-C5 -81°; C1-C2-C6-O7 123°; C2-C6-O7-C8 -66°; C6-O7-C8-C9 145° | 0.05 |
| 3 | C1-C2-C3-O4 -129°; C2-C3-O4-C5 -180°; C1-C2-C6-O7 -126°; C2-C6-O7-C8 -179°; C6-O7-C8-C9 151° | 1.18 |
| 4 | C1-C2-C3-O4 13°; C2-C3-O4-C5 82°; C1-C2-C6-O7 -117°; C2-C6-O7-C8 -170°; C6-O7-C8-C9 -159° | 1.45 |
| 5 | C1-C2-C3-O4 -124°; C2-C3-O4-C5 69°; C1-C2-C6-O7 -120°; C2-C6-O7-C8 -168°; C6-O7-C8-C9 -160° | 2.09 |